Enthalpies of homolysis (computed, isolated molecules, 298.15 K, ±2 kJ/mol)

COCOc1cccc(C#N)c1

bond  radicals formed              enthalpy of homolysis (kJ/mol)
C-C   COCOc1c[c]ccc1 + [C]#N       559.1
C-H   COCOc1cc[c]c(C#N)c1 + [H]    482.7
C-H   COCOc1[c]c(C#N)ccc1 + [H]    481.7
C-H   COCOc1[c]ccc(C#N)c1 + [H]    475.8
C-H   COCOc1c[c]cc(C#N)c1 + [H]    473.9
C-O   COC[O] + N#Cc1c[c]ccc1       423.9
C-H   CO[CH]Oc1cccc(C#N)c1 + [H]   412.4
C-H   [CH2]OCOc1cccc(C#N)c1 + [H]  410.3
C-O   C[O] + [CH2]Oc1cccc(C#N)c1   376.4
C-O   [CH3] + N#Cc1cccc(OC[O])c1   354.3
C-O   [CH2]OC + N#Cc1cccc([O])c1   301.9

COCOc1cccc(C(=O)O)c1

bond  radicals formed                 enthalpy of homolysis (kJ/mol)
C-H   COCOc1cc[c]c(C(=O)O)c1 + [H]    479.9
C-H   COCOc1[c]c(C(=O)O)ccc1 + [H]    478.6
C-H   COCOc1[c]ccc(C(=O)O)c1 + [H]    474.7
C-H   COCOc1c[c]cc(C(=O)O)c1 + [H]    472.6
C-O   COCOc1cccc([C]=O)c1 + [OH]      457.5
O-H   COCOc1cccc(C([O])=O)c1 + [H]    457.1
C-C   COCOc1c[c]ccc1 + O=[C]O         446.1
C-O   COC[O] + O=C(O)c1c[c]ccc1       421.8
C-H   [CH2]OCOc1cccc(C(=O)O)c1 + [H]  408.8
C-H   CO[CH]Oc1cccc(C(=O)O)c1 + [H]   408.7
C-O   C[O] + [CH2]Oc1cccc(C(=O)O)c1   374.3
C-O   [CH3] + [O]COc1cccc(C(=O)O)c1   352.3
C-O   [CH2]OC + [O]c1cccc(C(=O)O)c1   296.1

COCOc1cccc(C(=O)OC)c1

bond  radicals formed                  enthalpy of homolysis (kJ/mol)
C-H   COCOc1cc[c]c(C(=O)OC)c1 + [H]    479.3
C-H   COCOc1[c]c(C(=O)OC)ccc1 + [H]    477.7
C-H   COCOc1[c]ccc(C(=O)OC)c1 + [H]    474.5
C-H   COCOc1c[c]cc(C(=O)OC)c1 + [H]    472.2
C-C   COCOc1c[c]ccc1 + CO[C]=O         449.7
C-O   COC[O] + COC(=O)c1c[c]ccc1       421.3
C-O   COCOc1cccc([C]=O)c1 + C[O]       419.6
C-H   [CH2]OC(=O)c1cccc(OCOC)c1 + [H]  414.5
C-H   [CH2]OCOc1cccc(C(=O)OC)c1 + [H]  409.7
C-H   CO[CH]Oc1cccc(C(=O)OC)c1 + [H]   408.6
C-O   C[O] + [CH2]Oc1cccc(C(=O)OC)c1   373.9
C-O   COCOc1cccc(C([O])=O)c1 + [CH3]   365.2
C-O   [CH3] + COC(=O)c1cccc(OC[O])c1   351.8
C-O   [CH2]OC + COC(=O)c1cccc([O])c1   294.5